Distorted molecules: calculated positions (Å), relaxed positions (Å), forces (eV/Å, ±0.009) and work on the way back, half of force times distance (eV); atoms in the order of the SMILES, hydrogens last

N#C[C@@H]1N[C@H]1c1ccc(F)cc1

{"atoms": ["N", "C", "C", "N", "C", "C", "C", "C", "C", "F", "C", "C", "H", "H", "H", "H", "H", "H", "H"],
 "positions": [[4.486, -1.076, -0.442], [3.476, -0.783, 0.232], [2.162, -0.089, 0.434], [1.534, -0.38, 1.723], [0.949, -0.784, 0.35], [-0.156, -0.175, -0.06], [-0.958, -0.474, -1.046], [-2.24, 0.044, -1.605], [-2.612, 0.824, -0.534], [-3.92, 1.429, -1.021], [-2.113, 1.257, 0.475], [-0.607, 0.811, 0.699], [2.233, 1.15, 0.239], [2.366, -1.181, 1.995], [1.145, -1.801, -0.006], [-0.478, -1.525, -1.579], [-2.47, -0.421, -2.295], [-2.421, 2.398, 0.86], [-0.174, 1.273, 1.685]],
 "relaxed_positions": [[4.53, -1.14, -0.232], [3.535, -0.625, 0.06], [2.287, -0.016, 0.451], [1.618, -0.497, 1.667], [1.041, -0.839, 0.368], [-0.257, -0.215, 0.008], [-0.947, -0.668, -1.114], [-2.153, -0.088, -1.49], [-2.65, 0.947, -0.721], [-3.817, 1.512, -1.072], [-1.993, 1.418, 0.401], [-0.789, 0.827, 0.764], [2.216, 1.049, 0.285], [2.124, -1.287, 2.048], [1.188, -1.851, 0.01], [-0.543, -1.482, -1.702], [-2.703, -0.428, -2.354], [-2.425, 2.224, 0.976], [-0.262, 1.159, 1.647]],
 "forces": [[-5.484, 1.289, 4.323], [4.454, -0.195, -5.37], [4.408, 5.531, 0.066], [2.698, -3.513, 0.3], [5.206, -5.568, 1.261], [-3.277, 3.792, 1.894], [-1.897, -6.081, -8.147], [10.487, 4.911, 15.634], [-9.794, -1.319, -12.293], [1.488, -0.413, 1.639], [8.586, 6.944, 9.813], [-5.374, 5.074, 4.466], [-0.186, -3.577, 0.05], [-3.816, 2.087, -0.054], [-0.542, 0.066, 0.399], [-1.644, 2.878, 0.711], [-5.409, -7.026, -11.778], [0.529, -3.701, -0.599], [-0.432, -1.179, -2.317]],
 "work": [[0.292], [0.578], [0.478], [0.31], [0.404], [0.154], [0.856], [1.031], [1.254], [0.018], [0.711], [0.675], [0.183], [0.35], [-0.01], [0.072], [1.002], [0.286], [0.13]]}

Sum of the work: 8.775 eV. Energy above the relaxed shape: 8.830 eV

N#Cc1ccc(/C=N\OC(=O)C[C@@H]2CO2)cc1

{"atoms": ["N", "C", "C", "C", "C", "C", "C", "N", "O", "C", "O", "C", "C", "C", "O", "C", "C", "H", "H", "H", "H", "H", "H", "H", "H", "H", "H"],
 "positions": [[2.984, -0.459, -5.094], [2.082, -0.44, -4.359], [0.928, -0.335, -3.401], [-0.258, -0.94, -3.719], [-1.381, -0.889, -2.694], [-1.046, -0.406, -1.451], [-2.233, -0.365, -0.615], [-2.439, -0.458, 0.7], [-1.08, -0.682, 1.245], [-1.027, -0.271, 2.519], [-1.931, 0.402, 3.174], [0.414, -0.668, 3.15], [1.252, 0.541, 3.027], [0.792, 1.966, 3.154], [1.122, 1.331, 1.827], [0.118, 0.075, -1.146], [1.088, 0.213, -2.014], [-0.393, -1.271, -4.734], [-2.296, -1.172, -3.146], [-3.286, -0.29, -1.1], [0.242, -0.835, 4.124], [0.717, -1.427, 2.476], [2.326, 0.402, 3.329], [-0.266, 2.173, 3.25], [1.507, 2.69, 3.464], [0.248, 0.601, -0.177], [2.066, 0.495, -1.83]],
 "relaxed_positions": [[2.905, -0.422, -5.063], [2.035, -0.412, -4.297], [0.958, -0.398, -3.35], [-0.287, -0.916, -3.708], [-1.323, -0.888, -2.789], [-1.127, -0.378, -1.503], [-2.295, -0.372, -0.606], [-2.386, -0.454, 0.667], [-1.11, -0.662, 1.244], [-1.051, -0.25, 2.542], [-1.917, 0.336, 3.12], [0.306, -0.595, 3.103], [1.246, 0.583, 3.025], [0.799, 1.969, 3.112], [1.159, 1.386, 1.845], [0.122, 0.149, -1.154], [1.156, 0.143, -2.078], [-0.436, -1.323, -4.697], [-2.293, -1.275, -3.068], [-3.27, -0.301, -1.076], [0.174, -0.881, 4.146], [0.731, -1.432, 2.554], [2.263, 0.362, 3.327], [-0.256, 2.179, 3.23], [1.489, 2.721, 3.469], [0.287, 0.577, -0.179], [2.117, 0.558, -1.816]],
 "forces": [[-0.555, -0.111, 0.435], [-0.992, 0.697, 1.026], [1.422, -0.126, 1.551], [-2.174, 0.87, 1.844], [4.472, -0.146, -3.88], [-6.828, -2.292, -1.689], [-3.708, 0.023, 2.854], [2.041, 0.054, -3.009], [-1.272, 0.291, 1.047], [-2.052, 2.494, 3.851], [4.164, -3.247, -3.307], [-3.006, 2.555, -4.238], [1.775, 1.923, -0.043], [-0.165, -2.172, -1.414], [-0.08, 0.309, 1.403], [3.223, 3.491, 4.474], [1.733, -2.031, -5.734], [-0.383, -0.375, 0.002], [-1.045, -0.254, 0.661], [2.075, -0.107, 0.54], [-0.393, -1.427, 3.308], [0.833, -1.11, 0.135], [-1.042, -0.001, -0.356], [0.146, -0.005, 0.097], [0.347, 0.43, 0.145], [0.024, -0.828, -0.549], [1.443, 1.092, 0.846]],
 "work": [[0.027], [0.065], [0.065], [0.052], [0.314], [0.288], [0.128], [0.104], [0.021], [0.095], [0.226], [0.355], [0.035], [0.026], [0.02], [0.118], [0.313], [0.018], [0.037], [0.024], [0.083], [0.014], [0.033], [0.0], [0.004], [0.011], [0.077]]}

Sum of the work: 2.552 eV. Energy above the relaxed shape: 2.663 eV